Electron affinities of radicals, calculated (gas phase, 298.15 K, machine-learned potential, ±0.02 eV):

radical	anion	electron affinity (eV)
C#Cc1cc([NH])cc(OC)c1	C#Cc1cc([NH-])cc(OC)c1	1.899
CC(=O)N[CH]C(=O)NCc1ccc(C#N)cc1	CC(=O)N[CH-]C(=O)NCc1ccc(C#N)cc1	1.903
[CH2]C(=O)C=CNC(C=C)CO	C=CC(CO)NC=CC([CH2-])=O	2.094
[CH2]S(=O)(=O)C=COCC(=C)C#CC	C=C(C#CC)COC=CS([CH2-])(=O)=O	2.242
CC(=O)[CH]C(O)Cc1ccccc1	CC(=O)[CH-]C(O)Cc1ccccc1	2.320
COC(=O)[CH]c1cccc(O[N+](=O)[O-])c1	COC(=O)[CH-]c1cccc(O[N+](=O)[O-])c1	2.395
[CH2]C(=O)CC(O)Cc1ccccc1	[CH2-]C(=O)CC(O)Cc1ccccc1	2.469
[CH2]C(=O)NCC(=O)NCc1ccc(C#N)cc1	[CH2-]C(=O)NCC(=O)NCc1ccc(C#N)cc1	2.472
C=CC(CO)[N]C=CC(C)=O	C=CC(CO)[N-]C=CC(C)=O	2.625
CC(=O)CC([O])Cc1ccccc1	CC(=O)CC([O-])Cc1ccccc1	2.670
C=CC(C[O])NC=CC(C)=O	C=CC(C[O-])NC=CC(C)=O	2.823
O=C(O)[CH]COP(=O)(O)O	O=C(O)[CH-]COP(=O)(O)O	3.103
[C]#Cc1cc(N)cc(OC)c1	[C-]#Cc1cc(N)cc(OC)c1	3.118
[CH2]C(=O)Oc1nc2ccc([N+](=O)[O-])cc2[nH]1	[CH2-]C(=O)Oc1nc2ccc([N+](=O)[O-])cc2[nH]1	3.218
CC(=O)[N]CC(=O)NCc1ccc(C#N)cc1	CC(=O)[N-]CC(=O)NCc1ccc(C#N)cc1	3.636
CC(=O)NCC(=O)[N]Cc1ccc(C#N)cc1	CC(=O)NCC(=O)[N-]Cc1ccc(C#N)cc1	3.761
CC(=O)OC1=Nc2ccc([N+](=O)[O-])cc2[N]1	CC(=O)Oc1nc2ccc([N+](=O)[O-])cc2[n-]1	4.170
[O]P(=O)(O)OCCC(=O)O	O=C(O)CCOP(=O)([O-])O	4.962